**Electron affinities of radicals (calculated, isolated molecules, 298.15 K, machine-learned potential, ±0.5 kcal/mol)**

radical: anion, electron affinity (kcal/mol)
C=NC(=O)[CH]c1ccc([N+](=O)[O-])cc1: C=NC(=O)[CH-]c1ccc([N+](=O)[O-])cc1, 69.3
CC(C)(C)c1ccc([NH])o1: CC(C)(C)c1ccc([NH-])o1, 27.0
[NH]NC1CNCS1: [NH-]NC1CNCS1, 11.8
[CH2]C(=O)C1CCN(O)C1: [CH2-]C(=O)C1CCN(O)C1, 46.7
CC(=O)[C]1CCN(O)C1: CC(=O)[C-]1CCN(O)C1, 38.0
CC(=O)C1CCN([O])C1: CC(=O)C1CCN([O-])C1, 21.6